## Computed electron affinities of radicals (isolated molecules, 298.15 K, ±0.6 kcal/mol)

| radical | anion | electron affinity (kcal/mol) |
| --- | --- | --- |
| CC(C)(C)C1C[C](C2CC2)C(=O)O1 | CC(C)(C)C1C[C-](C2CC2)C(=O)O1 | 36.7 |